# Computed geometry (isolated molecules, Å, at the energy minimum)

## C[C@H]1CNCS[C@H]1F, C5H10FNS

Rotational constants (GHz): 2.361, 1.645, 1.198

18
C[C@H]1CNCS[C@H]1F C5H10FNS
C 0.572 0.089 -0.585
C -0.807 -0.292 -1.106
H 1.565 0.599 1.249
N 0.094 -0.781 1.739
H -0.083 1.193 1.139
H -1.919 -0.341 1.597
C 1.102 1.313 -1.320
H 2.113 1.547 -0.990
C 0.559 0.335 0.925
H 1.128 1.146 -2.397
F -1.658 0.801 -0.948
H 0.720 -1.570 1.637
S -1.503 -1.742 -0.309
H -1.556 -2.015 2.042
H 0.470 2.179 -1.129
H 1.219 -0.767 -0.792
C -1.247 -1.179 1.419
H -0.771 -0.517 -2.172

## C[C@H]1CNCS[C@@H]1F, C5H10FNS

Rotational constants (GHz): 2.198, 1.749, 1.041

18
C[C@H]1CNCS[C@@H]1F C5H10FNS
H -1.752 -0.293 1.781
H -1.264 1.316 -0.294
C 0.506 0.130 -0.632
F -1.145 0.764 -2.213
H 1.263 1.589 -2.046
H 2.433 1.086 -0.823
H 0.760 -0.730 -1.258
C -0.952 0.447 -0.882
C -1.463 -1.170 1.203
N -0.049 -1.370 1.339
H 0.223 -2.219 0.859
H -2.010 -2.029 1.583
C 0.725 -0.245 0.840
H 0.486 0.622 1.464
C 1.384 1.319 -1.000
S -2.052 -0.948 -0.521
H 1.783 -0.459 0.994
H 1.126 2.189 -0.393

## C[C@H]1CNc2c(ccc(Nc3nc(F)n[nH]3)c2[Si](C)(C)C)C1, C15H22FN5Si

Rotational constants (GHz): 0.495, 0.155, 0.139

44
C[C@H]1CNc2c(ccc(Nc3nc(F)n[nH]3)c2[Si](C)(C)C)C1 C15H22FN5Si
H 1.720 2.130 2.842
H -1.070 -1.669 0.316
C 0.189 -0.210 0.934
C 1.326 1.647 1.956
C 0.937 1.640 -0.406
C -0.124 2.761 -2.261
N -0.165 3.577 -3.304
H 0.185 0.804 -3.880
F -1.967 4.358 -4.520
C -0.126 -2.268 4.735
N -1.362 2.373 -1.920
H 0.809 -2.849 -0.709
H 1.460 -0.039 4.027
C 0.371 0.355 -0.359
C -1.698 -1.137 -2.164
N 1.019 2.332 -1.645
H 0.669 -2.097 5.461
H -2.233 -1.525 -1.295
C 1.421 2.283 0.729
C -1.490 3.632 -3.538
H 0.952 -2.985 -2.468
H 1.802 0.290 -3.401
Si 0.120 -0.743 -1.894
H -1.030 -1.787 5.113
H -0.311 -3.340 4.682
H 1.134 -2.221 2.994
H -1.778 -1.892 -2.949
H -0.263 0.277 4.000
H 0.727 -0.835 -4.232
C 0.766 -0.031 -3.492
C 0.549 -0.212 3.452
C -0.867 -1.902 2.368
C 0.691 0.420 2.088
N -0.433 -1.445 1.061
C 1.091 -2.318 -1.615
N -2.286 2.941 -2.767
H -1.646 1.786 -1.158
C 0.250 -1.703 3.376
H -1.128 -2.957 2.286
H 2.155 -2.084 -1.548
H 1.778 2.986 -1.746
H -1.757 -1.362 2.718
H 1.850 3.272 0.647
H -2.237 -0.254 -2.512

## C[C@H]1CNc2nnsc2[C@](/C=N\OC(=O)O)(CS)C1, C10H14N4O3S2

Rotational constants (GHz): 0.357, 0.268, 0.231

33
C[C@H]1CNc2nnsc2[C@](/C=N\OC(=O)O)(CS)C1 C10H14N4O3S2
O 1.794 1.651 1.049
C 0.757 -0.668 -0.054
S 2.354 0.729 -1.962
H -0.756 -3.118 1.107
H -3.208 0.319 -1.222
O 1.830 3.830 1.435
C 0.653 -2.133 -0.545
H -3.897 -0.430 0.928
N -1.416 0.051 -2.190
H -0.390 -0.838 1.737
H 2.543 -1.461 1.043
H -1.882 0.372 -3.027
S 0.502 -3.393 0.748
C -0.462 -0.270 0.807
H -2.840 0.790 1.642
C 2.370 2.787 1.599
O 3.490 2.582 2.268
H -2.719 -0.890 2.159
H 1.566 -2.392 -1.081
C 1.998 -0.555 0.804
C -2.150 0.407 -0.979
H -0.170 -2.223 -1.249
C -0.077 0.401 -2.256
N 1.651 1.227 -3.391
N 0.383 1.002 -3.395
H -0.366 0.783 1.071
C 0.893 0.162 -1.307
N 2.518 0.481 1.337
H -1.949 -1.534 -0.133
H -1.959 1.448 -0.687
H 3.678 1.628 2.238
C -1.850 -0.499 0.209
C -2.889 -0.245 1.298

## C[C@H]1CNc2nnsc2[C@@](/C=N/OC(=O)O)(CS)C1, C10H14N4O3S2

Rotational constants (GHz): 0.392, 0.232, 0.188

33
C[C@H]1CNc2nnsc2[C@@](/C=N/OC(=O)O)(CS)C1 C10H14N4O3S2
O 0.617 -2.646 -3.950
H 2.548 -3.902 -4.082
C -0.826 0.123 -0.340
N -1.993 -1.316 2.927
H 2.429 2.858 1.856
H -1.089 0.941 -2.311
H -2.462 1.180 -1.239
O 2.642 -3.385 -3.275
C -1.605 -0.472 0.810
C 0.259 -0.866 -0.690
H 1.757 0.756 0.720
O 1.619 -1.973 -2.017
H -1.568 -1.454 -2.946
H 0.770 -1.397 0.108
N -3.141 -1.563 2.386
S -2.625 -0.882 -2.354
H 0.208 1.922 -0.841
S -3.195 -1.073 0.799
N 0.545 -1.045 -1.915
C -0.170 1.465 0.077
H 0.835 3.549 1.546
H 1.916 3.187 0.201
C 0.983 1.438 1.081
H 0.257 -0.786 3.474
C 1.525 -2.659 -3.174
H -0.212 1.643 2.853
C 1.578 2.840 1.176
C 0.577 0.981 2.474
C -1.117 -0.708 2.079
C -1.707 0.460 -1.558
H -0.963 2.116 0.458
H 1.439 1.085 3.133
N 0.168 -0.422 2.535

## C[C@H]1CNc2nnsc2[C@@](/C=N\OC(=O)O)(CS)C1, C10H14N4O3S2

Rotational constants (GHz): 0.420, 0.289, 0.250

33
C[C@H]1CNc2nnsc2[C@@](/C=N\OC(=O)O)(CS)C1 C10H14N4O3S2
H -0.660 -3.493 0.192
C -1.516 -1.116 -0.809
N -1.691 0.299 -1.152
H 2.920 0.825 0.993
H -1.902 -1.678 -1.659
H -2.627 0.467 -1.500
C -1.442 1.257 -0.166
C 2.014 0.823 0.396
H 1.372 -1.616 1.019
H 0.991 -3.426 -0.424
C -0.025 -3.068 -0.588
C -0.075 -1.542 -0.554
H -1.028 1.093 3.600
H 0.557 -1.154 -1.351
H -2.120 -1.381 0.068
O 1.031 1.123 -1.527
S -0.235 0.031 3.774
C 1.153 1.399 -2.872
N -2.268 2.347 -0.191
O -0.045 1.198 -3.406
C 0.438 -1.087 0.812
H -0.652 0.888 -2.697
O 2.135 1.742 -3.437
C -0.423 1.330 0.758
H -0.367 -3.450 -1.549
H 1.891 -0.142 2.824
H 1.386 1.535 2.840
H -0.281 -1.421 1.565
S -0.595 2.850 1.517
C 0.721 0.402 1.093
N -1.946 3.275 0.638
C 1.055 0.523 2.605
N 2.232 1.168 -0.814